Computed conformers (gas phase, atoms numbered as in the SMILES, hydrogens last, from a machine-learned potential, ±0.4 kJ/mol)

**NC/C=C\OCCl**

| conformer | shape | energy above the lowest (kJ/mol) |
| --- | --- | --- |
| 1 | H8-N1-C2-C3 -177°; N1-C2-C3-C4 -128°; C3-C4-O5-C6 160°; C4-O5-C6-Cl7 -73° | 0.0 |
| 2 | H8-N1-C2-C3 60°; N1-C2-C3-C4 117°; C3-C4-O5-C6 -155°; C4-O5-C6-Cl7 74° | 0.6 |
| 3 | H8-N1-C2-C3 -177°; N1-C2-C3-C4 -131°; C3-C4-O5-C6 174°; C4-O5-C6-Cl7 73° | 1.3 |
| 4 | H8-N1-C2-C3 -179°; N1-C2-C3-C4 132°; C3-C4-O5-C6 -173°; C4-O5-C6-Cl7 -74° | 6.3 |
| 5 | H8-N1-C2-C3 -67°; N1-C2-C3-C4 -142°; C3-C4-O5-C6 166°; C4-O5-C6-Cl7 -72° | 6.8 |

**CC(=O)c1ccc(S(C)(=O)=O)cn1**

| conformer | shape | energy above the lowest (kJ/mol) |
| --- | --- | --- |
| 1 | C1-C2-C4-C5 -178°; C6-C7-S8-C9 -89° | 0.0 |
| 2 | C1-C2-C4-C5 0°; C6-C7-S8-C9 99° | 24.4 |

**C=Cc1ccc(C2CC2)cc1**

| conformer | shape | energy above the lowest (kJ/mol) |
| --- | --- | --- |
| 1 | C1-C2-C3-C4 -175°; C5-C6-C7-C8 -32° | 0.0 |
| 2 | C1-C2-C3-C4 -175°; C5-C6-C7-C8 131° | 4.1 |

**C=CC[C@H]1O[C@H]1NC(C)=O**

| conformer | shape | energy above the lowest (kJ/mol) |
| --- | --- | --- |
| 1 | C1-C2-C3-C4 -128°; C2-C3-C4-O5 -28°; O5-C6-N7-C8 -117°; C6-N7-C8-C9 175° | 0.0 |
| 2 | C1-C2-C3-C4 -120°; C2-C3-C4-O5 -159°; O5-C6-N7-C8 163°; C6-N7-C8-C9 176° | 1.5 |
| 3 | C1-C2-C3-C4 -120°; C2-C3-C4-O5 -161°; O5-C6-N7-C8 162°; C6-N7-C8-C9 179° | 1.5 |
| 4 | C1-C2-C3-C4 -121°; C2-C3-C4-O5 -159°; O5-C6-N7-C8 167°; C6-N7-C8-C9 173° | 1.7 |
| 5 | C1-C2-C3-C4 18°; C2-C3-C4-O5 -156°; O5-C6-N7-C8 -175°; C6-N7-C8-C9 177° | 1.7 |

**N=C/C=C\C1CCC1**

| conformer | shape | energy above the lowest (kJ/mol) |
| --- | --- | --- |
| 1 | N1-C2-C3-C4 180°; C3-C4-C5-C6 129° | 0.0 |
| 2 | N1-C2-C3-C4 179°; C3-C4-C5-C6 131° | 6.4 |
| 3 | N1-C2-C3-C4 20°; C3-C4-C5-C6 -98° | 8.5 |
| 4 | N1-C2-C3-C4 -39°; C3-C4-C5-C6 -150° | 11.3 |

**N#CC[C@@H]1CC[C@H](CF)CC1**

| conformer | shape | energy above the lowest (kJ/mol) |
| --- | --- | --- |
| 1 | C2-C3-C4-C5 61°; C6-C7-C8-F9 175°; C3 on C4 equatorial; C8 on C7 axial | 0.0 |
| 2 | C2-C3-C4-C5 -176°; C6-C7-C8-F9 -62°; C3 on C4 axial; C8 on C7 equatorial | 0.2 |
| 3 | C2-C3-C4-C5 63°; C6-C7-C8-F9 176°; C3 on C4 axial; C8 on C7 equatorial | 7.4 |
| 4 | C2-C3-C4-C5 64°; C6-C7-C8-F9 -62°; C3 on C4 axial; C8 on C7 equatorial | 13.4 |
| 5 | C2-C3-C4-C5 67°; C6-C7-C8-F9 64° | 17.6 |